## Electron affinities of radicals (computed, gas phase, 298.15 K, ±1.9 kJ/mol)

radical: anion, electron affinity (kJ/mol)
C=CC[C](N)C#N: C=CC[C-](N)C#N, 102
[NH]c1c[nH]c(CO)n1: [NH-]c1c[nH]c(CO)n1, 110
C[C](N=[N+]=[N-])C(N)=O: C[C-](N=[N+]=[N-])C(N)=O, 145
O=C[C]1C=CCCC1: O=C[C-]1C=CCCC1, 162
C=CCC([NH])C#N: C=CCC([NH-])C#N, 171
CSCC#C[CH]C(N)=O: CSCC#C[CH-]C(N)=O, 197
NC1=C[N]C(CO)=N1: Nc1c[n-]c(CO)n1, 209
C[CH]C(=O)C(=O)SC: C[CH-]C(=O)C(=O)SC, 226
O=C(O)[CH]C(O)S: O=C(O)[CH-]C(O)S, 236
Nc1c[nH]c(C[O])n1: Nc1c[nH]c(C[O-])n1, 239
[CH2]S(=O)(=O)NC[N+](=O)[O-]: [CH2-]S(=O)(=O)NC[N+](=O)[O-], 257
O=C(O)CC(O)[S]: O=C(O)CC(O)[S-], 293
CSCC#CCC([NH])=O: CSCC#CCC([NH-])=O, 312
CC(N=[N+]=[N-])C([NH])=O: CC(N=[N+]=[N-])C([NH-])=O, 320
CS(=O)(=O)[N]C[N+](=O)[O-]: CS(=O)(=O)[N-]C[N+](=O)[O-], 376
[O]C(=O)CC(O)S: O=C([O-])CC(O)S, 403